**Vibrations, computed (gas phase, harmonic)**

**C[C@@]12CC[C@@H](COc3nnco3)[C@@H](F)[C@@]1(F)OOC2, C11H14F2N2O4**

Frequencies (harmonic, cm-1): 28, 35, 55, 82, 143, 152, 180, 204, 211, 232, 244, 295, 304, 305, 332, 358, 368, 383, 411, 461, 503, 516, 568, 587, 621, 641, 646, 713, 728, 743, 748, 779, 832, 839, 872, 927, 950, 952, 974, 976, 992, 992, 1005, 1009, 1032, 1038, 1064, 1076, 1097, 1130, 1159, 1183, 1186, 1194, 1215, 1239, 1256, 1258, 1282, 1305, 1328, 1340, 1356, 1369, 1374, 1390, 1398, 1406, 1411, 1424, 1438, 1489, 1495, 1503, 1506, 1516, 1522, 1569, 1658, 3044, 3052, 3055, 3061, 3082, 3087, 3094, 3103, 3107, 3129, 3135, 3157, 3172, 3304
Zero-point energy: 162.5 kcal/mol
Entropy at 298.15 K (vibrations below 60 cm^-1 counted as 60): 529.8 J/(mol K)
Rotational constants (GHz): 0.879, 0.208, 0.203

**C[C@@]12CC[C@@H](COc3nnco3)[C@@H](F)[C@]1(F)OOC2, C11H14F2N2O4**

Frequencies (harmonic, cm-1): 28, 33, 57, 84, 114, 152, 165, 198, 200, 219, 250, 279, 286, 304, 321, 329, 364, 369, 401, 462, 487, 518, 560, 588, 619, 646, 649, 713, 739, 744, 759, 805, 828, 832, 874, 933, 952, 957, 962, 980, 1003, 1014, 1018, 1035, 1045, 1055, 1070, 1075, 1119, 1130, 1146, 1160, 1184, 1198, 1208, 1249, 1256, 1269, 1277, 1300, 1327, 1343, 1348, 1368, 1388, 1394, 1401, 1409, 1420, 1424, 1439, 1490, 1496, 1503, 1505, 1508, 1516, 1569, 1658, 3042, 3043, 3044, 3050, 3071, 3086, 3088, 3096, 3098, 3116, 3126, 3148, 3157, 3304
Zero-point energy: 162.3 kcal/mol
Entropy at 298.15 K (vibrations below 60 cm^-1 counted as 60): 535.0 J/(mol K)
Rotational constants (GHz): 0.771, 0.221, 0.210

**C[C@@]12CC[C@@H](COc3nnco3)[C@H](F)[C@]1(F)OOC2, C11H14F2N2O4**

Frequencies (harmonic, cm-1): 26, 40, 43, 104, 114, 123, 156, 185, 197, 222, 240, 259, 275, 285, 313, 325, 354, 389, 421, 461, 495, 512, 533, 552, 569, 646, 660, 724, 740, 744, 803, 825, 832, 866, 872, 914, 945, 955, 964, 972, 989, 1010, 1030, 1040, 1055, 1058, 1069, 1082, 1115, 1130, 1134, 1162, 1198, 1207, 1216, 1242, 1258, 1259, 1283, 1295, 1310, 1329, 1341, 1376, 1385, 1393, 1398, 1408, 1423, 1430, 1444, 1492, 1503, 1507, 1509, 1515, 1516, 1570, 1662, 3044, 3044, 3045, 3049, 3053, 3074, 3078, 3088, 3100, 3115, 3117, 3133, 3144, 3303
Zero-point energy: 162.1 kcal/mol
Entropy at 298.15 K (vibrations below 60 cm^-1 counted as 60): 538.4 J/(mol K)
Rotational constants (GHz): 0.975, 0.183, 0.178

**FC(F)/C=C/C=N/C(F)F, C5H5F4N**

Frequencies (harmonic, cm-1): 38, 69, 90, 91, 186, 204, 258, 356, 372, 477, 529, 552, 577, 710, 749, 849, 989, 999, 1011, 1059, 1101, 1106, 1150, 1183, 1207, 1270, 1317, 1377, 1387, 1398, 1410, 1422, 1691, 1725, 3087, 3098, 3119, 3179, 3210
Zero-point energy: 63.8 kcal/mol
Entropy at 298.15 K (vibrations below 60 cm^-1 counted as 60): 417.0 J/(mol K)
Rotational constants (GHz): 4.402, 0.393, 0.370